Computed heats of reaction (isolated molecules, 298.15 K, from a machine-learned potential, ±2 kJ/mol)

reaction: type, ΔH (kJ/mol)
NC(=O)C1C2CC21 + chlorine (ClCl) → NC(=O)C1C2CC21Cl + hydrogen chloride (Cl): chlorination of a saturated carbon, -103.2
NC(=O)C1C2CC21 + hydrogen ([H][H]) → carbamoylcyclobutane (NC(=O)C1CCC1): opening of the three-membered ring with hydrogen, -197.4
NC(=O)C1C2CC21 + chlorine (ClCl) → NC(=O)C1C2C(Cl)C12 + hydrogen chloride (Cl): chlorination of a saturated carbon, -129.2
NC(=O)C1C2CC21 + hydrogen ([H][H]) → CC1CC1C(N)=O: opening of the three-membered ring with hydrogen, -207.0
NC(=O)C1C2CC21 + hydrogen ([H][H]) → NC(=O)CC1CC1: opening of the four-membered ring with hydrogen, -185.8
NC(=O)C1C2CC21 + water (O) → ammonia (N) + O=C(O)C1C2CC21: hydrolysis of the C(=O)-N bond, 4.8
NC(=O)C1C2CC21 + methane (C) → CC1C2CC12 + formamide (NC=O): exchange of groups with methane, 37.4
NC1C2CC12 + chlorine (ClCl) → NC1C2CC12Cl + hydrogen chloride (Cl): chlorination of a saturated carbon, -112.4
NC1C2CC12 + hydrogen ([H][H]) → aminocyclobutane (NC1CCC1): opening of the three-membered ring with hydrogen, -202.7
NC1C2CC12 + hydrogen ([H][H]) → CC1CC1N: opening of the four-membered ring with hydrogen, -196.4
NC1C2CC12 + chlorine (ClCl) → NC1(Cl)C2CC21 + hydrogen chloride (Cl): chlorination of a saturated carbon, -144.5
NC1C2CC12 + hydrogen ([H][H]) → aminomethylcyclopropane (NCC1CC1): opening of the three-membered ring with hydrogen, -186.5
O=CC1C2CC12 + water (O) → OC(O)C1C2CC21: hydration of the carbonyl group, -23.4
O=CC1C2CC12 + chlorine (ClCl) → O=CC1(Cl)C2CC21 + hydrogen chloride (Cl): chlorination of a saturated carbon, -126.4
O=CC1C2CC12 + methylamine (CN) → CN=CC1C2CC12 + water (O): imine formation with methylamine, -20.8
O=CC1C2CC12 + hydrogen ([H][H]) → OCC1C2CC12: hydrogenation of the C=O bond, -65.7
O=CC1C2CC12 + hydrogen peroxide (OO) → O=C(O)C1C2CC21 + water (O): oxidation of the C(=O)-H group with hydrogen peroxide, -369.6
O=CC1C2CC12 + hydrogen cyanide (C#N) → N#CC(O)C1C2CC21: addition of hydrogen cyanide to the carbonyl group, -47.0
O=CC1C2CC12 + methane (C) → formaldehyde (C=O) + CC1C2CC12: exchange of groups with methane, 45.1
O=CC1C2CC12 + hydrogen ([H][H]) → CC1CC1C=O: opening of the three-membered ring with hydrogen, -208.6